## Enthalpies of homolysis (computed, isolated molecules, 298.15 K, from a machine-learned potential, ±0.5 kcal/mol)

### N#Cc1ccncc1C(=O)O

bond: radicals formed; enthalpy of homolysis (kcal/mol)
- C-C: N#Cc1[c]cncc1 + O=[C]O; 104.1
- C-H: N#Cc1c[c]ncc1C(=O)O + [H]; 108.4
- C-O: N#Cc1ccncc1[C]=O + [OH]; 108.7
- C-H: N#Cc1ccn[c]c1C(=O)O + [H]; 108.9
- O-H: N#Cc1ccncc1C([O])=O + [H]; 110.6
- C-H: N#Cc1[c]cncc1C(=O)O + [H]; 115.4
- C-C: [C]#N + O=C(O)c1[c]ccnc1; 128.1

### N#Cc1ccncc1C(N)=O

- C-N: N#Cc1ccncc1[C]=O + [NH2]; 100.0
- C-C: N#Cc1[c]cncc1 + N[C]=O; 100.6
- C-H: N#Cc1ccn[c]c1C(N)=O + [H]; 107.7
- C-H: N#Cc1c[c]ncc1C(N)=O + [H]; 108.4
- N-H: N#Cc1ccncc1C([NH])=O + [H]; 112.9
- C-H: N#Cc1[c]cncc1C(N)=O + [H]; 114.9
- C-C: [C]#N + NC(=O)c1[c]ccnc1; 127.9

### N#Cc1ccncc1C1CC1

- C-H: N#Cc1ccncc1[C]1CC1 + [H]; 96.0
- C-H: N#Cc1ccn[c]c1C1CC1 + [H]; 105.7
- C-H: N#Cc1ccncc1C1[CH]C1 + [H]; 108.1
- C-H: N#Cc1c[c]ncc1C1CC1 + [H]; 108.2
- C-H: N#Cc1[c]cncc1C1CC1 + [H]; 114.6
- C-C: N#Cc1[c]cncc1 + [CH]1CC1; 115.5
- C-C: [C]#N + [c]1ccncc1C1CC1; 130.7

### N#Cc1ccncc1CO

- C-O: [CH2]c1cnccc1C#N + [OH]; 80.0
- C-H: N#Cc1ccncc1[CH]O + [H]; 81.2
- C-C: N#Cc1[c]cncc1 + [CH2]O; 101.6
- O-H: N#Cc1ccncc1C[O] + [H]; 105.5
- C-H: N#Cc1c[c]ncc1CO + [H]; 108.1
- C-H: N#Cc1ccn[c]c1CO + [H]; 108.2
- C-H: N#Cc1[c]cncc1CO + [H]; 114.8
- C-C: [C]#N + OCc1[c]ccnc1; 131.6

### N#Cc1ccncc1F

- C-H: N#Cc1ccn[c]c1F + [H]; 108.8
- C-H: N#Cc1c[c]ncc1F + [H]; 109.3
- C-H: N#Cc1[c]cncc1F + [H]; 115.0
- C-F: N#Cc1[c]cncc1 + [F]; 125.0
- C-C: [C]#N + Fc1[c]ccnc1; 131.2

### N#Cc1ccncc1[N+](=O)[O-]

- C-N: N#Cc1[c]cncc1 + O=[N+][O-]; 67.0
- C-H: N#Cc1c[c]ncc1[N+](=O)[O-] + [H]; 109.2
- C-H: N#Cc1ccn[c]c1[N+](=O)[O-] + [H]; 109.9
- C-H: N#Cc1[c]cncc1[N+](=O)[O-] + [H]; 115.7
- C-C: [C]#N + O=[N+]([O-])c1[c]ccnc1; 127.5

### N#Cc1cnccc1C(=O)O

- C-C: N#Cc1[c]ccnc1 + O=[C]O; 102.3
- C-H: N#Cc1cn[c]cc1C(=O)O + [H]; 108.6
- C-H: N#Cc1[c]nccc1C(=O)O + [H]; 109.0
- C-O: N#Cc1cnccc1[C]=O + [OH]; 109.0
- O-H: N#Cc1cnccc1C([O])=O + [H]; 110.5
- C-H: N#Cc1cnc[c]c1C(=O)O + [H]; 114.9
- C-C: [C]#N + O=C(O)c1[c]cncc1; 129.8

### N#Cc1cnccc1C(N)=O

- C-C: N#Cc1[c]ccnc1 + N[C]=O; 100.1
- C-N: N#Cc1cnccc1[C]=O + [NH2]; 101.7
- C-H: N#Cc1[c]nccc1C(N)=O + [H]; 108.8
- C-H: N#Cc1cn[c]cc1C(N)=O + [H]; 108.8
- N-H: N#Cc1cnccc1C([NH])=O + [H]; 113.8
- C-H: N#Cc1cnc[c]c1C(N)=O + [H]; 115.6
- C-C: [C]#N + NC(=O)c1[c]cncc1; 130.3